Calculated electron affinities of radicals (isolated molecules, 298.15 K, ±2 kJ/mol):

radical                                anion                                   electron affinity (kJ/mol)
C=CN([NH])c1cnoc1                      C=CN([NH-])c1cnoc1                      113
C=CN([NH])c1nnon1                      C=CN([NH-])c1nnon1                      155
C=CN([O])c1nnns1                       C=CN([O-])c1nnns1                       245
C=CN(O)c1cc2nncnc2cc1C(=O)[N]c1ccnnn1  C=CN(O)c1cc2nncnc2cc1C(=O)[N-]c1ccnnn1  423